Reaction thermochemistry, calculated (isolated molecules, 298.15 K, ±0.6 kcal/mol):

reaction	type	heat of reaction (kcal/mol)	Gibbs energy of reaction (kcal/mol)
C1CCC2CCC2C1 + ClCl (chlorine) = ClC1CCC2CCC2C1 + Cl (hydrogen chloride)	chlorination of a saturated carbon	-32.5	-32.0
C1CCC2CCC2C1 + ClCl (chlorine) = ClC1CC2CCCCC12 + Cl (hydrogen chloride)	chlorination of a saturated carbon	-33.0	-32.6
C1CCC2CCC2C1 + [H][H] (hydrogen) = CCC1CCCCC1 (ethylcyclohexane)	opening of the four-membered ring with hydrogen	-35.7	-28.6
C1CCC2CCC2C1 + [H][H] (hydrogen) = C1CCCCCCC1	opening of the four-membered ring with hydrogen	-22.3	-14.3